## Geometry (calculated, isolated molecules, Å, at the energy minimum)

20
C5H12NOP
C 0.6861 1.4108 -0.3362
C -2.0029 -1.4350 1.1072
H 1.7571 -1.3842 1.4741
C 0.7554 -1.8062 1.4099
N -0.7591 1.5808 -0.5063
C -0.2051 0.2361 -0.2078
H -1.1652 1.9771 0.3349
H -2.2607 -2.0252 1.9859
H 1.1264 1.7960 0.5771
P -0.4880 -0.4560 1.4491
H -0.2604 -0.4351 -1.0592
H -0.1493 1.5640 -2.5881
C 1.4791 1.6513 -1.5972
H 2.4002 1.0693 -1.5824
O 0.7558 1.2666 -2.7435
H 1.7490 2.7118 -1.6443
H 0.6760 -2.4023 0.4999
H -2.8316 -0.7593 0.8997
H -1.8689 -2.1038 0.2560
H 0.6061 -2.4565 2.2712
SMILES: CP(C)[C@H]1N[C@@H]1CO

34
C10H15BN2O5S
H 4.3374 -1.5976 -0.5366
C 2.2228 -1.3073 0.8482
O 2.3526 -2.0828 -0.3237
H 1.0224 0.2539 2.5931
C 0.4387 0.2339 -0.0630
H 3.5307 -2.3421 -1.9437
H 1.9608 2.9121 1.3796
C -3.6206 -0.4057 -0.9455
C 1.8031 0.1448 0.5936
C 1.2663 2.2910 1.9427
H 2.6946 0.7584 2.4368
H -1.8580 0.7043 -1.4379
O -4.4009 1.1474 -2.7606
C -2.6680 -1.5941 0.5854
B -4.7187 0.1580 -1.8837
H 3.7767 0.9199 0.2526
O -5.9757 -0.3456 -1.8095
H 3.1803 -1.2855 1.3855
S 3.1012 -0.0187 -1.8589
H 2.5019 1.8462 -0.5565
H 0.2805 2.4034 1.4934
N -2.3134 -0.0097 -0.8950
H -5.1542 1.4170 -3.2897
C 2.8334 0.8453 -0.2931
H -2.5526 -2.3295 1.3606
C 1.7086 0.8342 1.9724
H 1.4864 -1.8096 1.4688
C -1.7145 -0.7566 0.0707
C 3.4151 -1.6371 -1.1259
H 1.2181 2.6843 2.9564
O 0.1112 1.0628 -0.8696
N -3.8523 -1.3636 -0.0573
O -0.4018 -0.6977 0.4471
H -6.0122 -1.0336 -1.1366
SMILES: CC[C@]1(C(=O)Oc2cnc(B(O)O)[nH]2)COCSC1

23
C7H11F3O2
O 1.9991 0.8729 0.0901
C -1.3794 0.1451 0.7694
O 2.6102 0.9869 -1.2240
F -1.4147 0.2343 -2.9244
H -0.6946 0.2585 2.8085
C -0.2913 0.4011 1.8060
H 0.0187 -1.6925 -0.7902
F -2.3936 -1.1735 -1.6209
H 1.6977 -0.3066 2.3037
H 0.7842 -0.5206 -1.8591
C 0.8998 -0.5285 1.5951
F -2.9063 0.9167 -1.5302
H 3.5221 1.1532 -0.9619
H -0.4696 1.3181 -0.7882
H 2.2516 -1.1651 0.0327
H -1.7717 -0.8681 0.8912
H -2.2102 0.8346 0.9125
H 0.0399 1.4383 1.7372
C 1.4467 -0.4405 0.1785
C -1.8814 0.0662 -1.6803
C -0.8124 0.2912 -0.6416
H 0.5928 -1.5636 1.7622
C 0.3623 -0.6582 -0.8662
SMILES: OO[C@H]1CCC[C@H](C(F)(F)F)C1

19
C5H10O3Si
O 1.4776 -0.4835 1.3192
H -1.7602 1.6675 1.8972
C 1.5869 -0.5728 -0.0045
H -0.0656 2.0631 0.2499
H 3.0000 -1.1658 -1.4693
C -2.0933 0.1023 -0.2943
H -1.3369 0.4295 -2.2472
Si -0.8980 1.0207 0.8809
O -2.6779 -0.8511 0.1935
O 0.6471 -0.4255 -0.7551
H -3.0356 -0.1281 -2.2011
H 3.4569 -1.5806 0.2081
C -2.2919 0.5081 -1.7272
C 2.9952 -0.8380 -0.4362
H -2.6044 1.5528 -1.7748
C 0.1406 -0.2476 1.8254
H 0.2967 0.0584 2.8562
H -0.4033 -1.1947 1.8278
H 3.5660 0.0853 -0.3485
SMILES: CC(=O)OC[SiH2]C(C)=O

26
C8H14N2OS
C -1.2378 1.2747 -1.6572
H 1.8345 0.9799 1.1093
C 0.6457 -0.4507 -1.5181
H -0.0698 -1.2763 -1.5034
H 2.3096 -1.7923 -1.1603
H 1.8579 -0.5259 3.2067
O 0.0562 0.3553 3.4094
H -0.5417 1.5385 1.0392
H -1.5299 -0.3323 1.8205
H -1.1593 2.3298 -1.9126
C -2.3355 -0.5064 -0.0298
H 1.0047 -1.7777 0.7988
H 2.6757 -0.0958 -0.8852
C -0.2174 0.5865 0.6065
H -1.3380 0.7152 -2.5882
H 0.8870 -0.2526 -2.5651
H -3.2057 -0.8964 0.4927
H -2.1302 -1.1629 -0.8759
C 0.9953 -0.0157 2.7461
C 1.1052 0.1697 1.2498
N -1.2008 -0.4709 0.8742
H 0.7641 1.5956 -0.9599
C 1.9061 -0.8627 -0.7607
N 1.6859 -1.0344 0.6746
S -2.7810 1.1112 -0.7192
C 0.0190 0.7965 -0.8924
SMILES: O=C[C@H]1NCC[C@H]2CSCN[C@H]21